Geometry and vibrations, computed (gas phase, Å, at the energy minimum)

CC(=O)O[C@H]1CC[C@@H](C(N)=O)C1, C8H13NO3

Harmonic vibrations (cm^-1): 40, 60, 70, 81, 94, 162, 194, 251, 273, 308, 337, 382, 430, 451, 549, 603, 613, 621, 659, 749, 756, 779, 853, 876, 922, 933, 964, 988, 1006, 1030, 1048, 1067, 1072, 1104, 1116, 1173, 1210, 1243, 1271, 1285, 1310, 1328, 1338, 1354, 1363, 1383, 1392, 1414, 1481, 1484, 1490, 1495, 1510, 1640, 1759, 1807, 3055, 3062, 3065, 3072, 3107, 3124, 3124, 3129, 3132, 3136, 3182, 3582, 3726
Zero-point energy: 132.5 kcal/mol
Entropy at 298.15 K (vibrations below 60 cm^-1 counted as 60): 462.6 J/(mol K)
Rotational constants (GHz): 1.698, 0.612, 0.513

25
CC(=O)O[C@H]1CC[C@@H](C(N)=O)C1 C8H13NO3
H -0.044 -0.779 -2.289
O 3.096 1.114 1.796
O -1.161 -0.029 0.005
N 0.878 1.506 1.631
C 1.999 0.774 1.392
H 2.504 -0.233 -1.501
C 0.495 -1.114 -1.406
H -3.132 1.546 0.560
C -2.263 0.116 -0.763
C -0.405 -1.253 -0.190
H -0.003 1.261 1.214
H -1.110 -2.078 -0.251
H 0.880 -2.387 1.071
C 1.582 -0.147 -0.932
H 2.716 -1.053 0.695
O -2.639 -0.716 -1.545
H 0.921 -2.095 -1.623
H 0.121 -1.044 1.911
H 0.987 2.389 2.093
C -2.925 1.436 -0.503
C 0.574 -1.347 0.969
H -2.254 2.241 -0.798
C 1.799 -0.485 0.569
H 1.230 0.880 -1.033
H -3.845 1.497 -1.073

CC(=O)O[C@H]1CC[C@H](CO)C1, C8H14O3

Harmonic vibrations (cm^-1): 33, 43, 74, 90, 106, 161, 215, 237, 253, 321, 346, 405, 445, 553, 609, 632, 665, 711, 802, 853, 870, 917, 926, 963, 983, 990, 1003, 1036, 1057, 1072, 1082, 1123, 1145, 1168, 1220, 1228, 1246, 1273, 1287, 1304, 1322, 1333, 1353, 1363, 1390, 1394, 1415, 1448, 1478, 1481, 1488, 1488, 1503, 1524, 1793, 3001, 3043, 3058, 3063, 3066, 3066, 3071, 3112, 3121, 3125, 3128, 3140, 3181, 3864
Zero-point energy: 136.2 kcal/mol
Entropy at 298.15 K (vibrations below 60 cm^-1 counted as 60): 451.1 J/(mol K)
Rotational constants (GHz): 2.550, 0.578, 0.555

25
CC(=O)O[C@H]1CC[C@H](CO)C1 C8H14O3
H -1.413 -0.850 -1.330
H 1.686 -0.088 0.607
C 1.585 2.336 -2.586
O -1.037 -2.039 2.366
H 0.571 -0.191 1.968
H 0.736 2.847 -3.035
C 0.636 -0.165 0.879
H -1.125 -2.733 3.020
C -1.588 0.506 0.339
H -0.029 1.921 0.995
H -1.960 0.446 1.362
H 0.768 -2.808 1.687
H -0.675 -3.391 0.835
C -0.166 1.030 0.389
C -0.215 -2.517 1.306
H 2.480 2.940 -2.684
H -2.247 1.151 -0.239
C 1.313 2.079 -1.133
C -0.067 -1.407 0.286
O 0.195 1.351 -0.977
C -1.432 -0.901 -0.242
H 1.713 1.389 -3.107
H -2.248 -1.558 0.052
O 1.996 2.467 -0.219
H 0.522 -1.812 -0.538

CC(=O)O[C@H]1CC[C@@H](F)C1, C7H11FO2

Harmonic vibrations (cm^-1): 26, 48, 75, 112, 153, 224, 323, 374, 380, 417, 481, 575, 616, 659, 739, 812, 860, 880, 922, 944, 982, 999, 1005, 1034, 1073, 1076, 1096, 1139, 1202, 1210, 1253, 1286, 1298, 1318, 1339, 1357, 1368, 1387, 1403, 1422, 1467, 1481, 1486, 1488, 1506, 1794, 3050, 3067, 3074, 3081, 3088, 3104, 3126, 3133, 3138, 3142, 3182
Zero-point energy: 110.5 kcal/mol
Entropy at 298.15 K (vibrations below 60 cm^-1 counted as 60): 417.1 J/(mol K)
Rotational constants (GHz): 2.814, 0.734, 0.720

21
CC(=O)O[C@H]1CC[C@@H](F)C1 C7H11FO2
O 2.333 1.135 0.463
F -1.307 -2.468 0.189
H 2.300 1.616 -2.621
C 1.931 0.899 -0.649
H 2.782 -0.051 -2.348
H -1.646 -0.227 -1.186
H 0.816 -1.392 0.677
H 0.393 -0.449 2.098
H -0.063 1.399 0.802
C -1.276 -1.487 1.187
C 2.755 0.941 -1.900
C -0.208 0.487 0.225
C -1.646 0.355 -0.266
C 0.053 -0.748 1.109
H -2.110 1.318 -0.465
H -3.270 -0.891 0.561
H 3.760 1.267 -1.659
H -1.443 -2.001 2.131
O 0.659 0.553 -0.919
C -2.322 -0.441 0.848
H -2.489 0.186 1.726